## Conformers of CS/C=C/c1cccc(-c2ccc(Cl)cc2)c1, calculated (gas phase, atoms numbered as in the SMILES, hydrogens last, from a machine-learned potential, ±0.004 eV)

conformer,shape,energy above the lowest (eV)
1,C1-S2-C3-C4 150°; C3-C4-C5-C6 163°; C8-C9-C10-C11 139°,0.000
2,C1-S2-C3-C4 -151°; C3-C4-C5-C6 14°; C8-C9-C10-C11 40°,0.003
3,C1-S2-C3-C4 -150°; C3-C4-C5-C6 11°; C8-C9-C10-C11 140°,0.004
4,C1-S2-C3-C4 154°; C3-C4-C5-C6 171°; C8-C9-C10-C11 -141°,0.004
5,C1-S2-C3-C4 155°; C3-C4-C5-C6 -3°; C8-C9-C10-C11 142°,0.008